**Conformers, calculated (isolated molecules, atoms numbered as in the SMILES, hydrogens last, ±0.4 kJ/mol)**

C=C[C@H](OC/C=C/C(C)C)[S@@](C)=O:

| conformer | shape | ΔE (kJ/mol) |
| --- | --- | --- |
| 1 | C1-C2-C3-O4 0°; C2-C3-O4-C5 121°; C3-O4-C5-C6 65°; O4-C5-C6-C7 -117°; C6-C7-C8-C9 5° | 0.0 |
| 2 | C1-C2-C3-O4 -1°; C2-C3-O4-C5 149°; C3-O4-C5-C6 -80°; O4-C5-C6-C7 -5°; C6-C7-C8-C9 3° | 0.7 |
| 3 | C1-C2-C3-O4 -2°; C2-C3-O4-C5 151°; C3-O4-C5-C6 176°; O4-C5-C6-C7 -2°; C6-C7-C8-C9 0° | 3.8 |
| 4 | C1-C2-C3-O4 -152°; C2-C3-O4-C5 149°; C3-O4-C5-C6 -78°; O4-C5-C6-C7 -5°; C6-C7-C8-C9 -120° | 3.8 |
| 5 | C1-C2-C3-O4 -158°; C2-C3-O4-C5 153°; C3-O4-C5-C6 -173°; O4-C5-C6-C7 -121°; C6-C7-C8-C9 -120° | 4.5 |

C=C[C@H](OC/C=C\C(C)C)[S@@](C)=O:

| conformer | shape | ΔE (kJ/mol) |
| --- | --- | --- |
| 1 | C1-C2-C3-O4 -159°; C2-C3-O4-C5 151°; C3-O4-C5-C6 175°; O4-C5-C6-C7 -96°; C6-C7-C8-C9 -120° | 0.0 |
| 2 | C1-C2-C3-O4 -1°; C2-C3-O4-C5 149°; C3-O4-C5-C6 179°; O4-C5-C6-C7 77°; C6-C7-C8-C9 -118° | 2.4 |
| 3 | C1-C2-C3-O4 7°; C2-C3-O4-C5 85°; C3-O4-C5-C6 71°; O4-C5-C6-C7 -108°; C6-C7-C8-C9 -114° | 2.4 |
| 4 | C1-C2-C3-O4 1°; C2-C3-O4-C5 108°; C3-O4-C5-C6 64°; O4-C5-C6-C7 -122°; C6-C7-C8-C9 -115° | 4.5 |
| 5 | C1-C2-C3-O4 -4°; C2-C3-O4-C5 146°; C3-O4-C5-C6 -83°; O4-C5-C6-C7 -111°; C6-C7-C8-C9 -117° | 5.8 |

C=C[C@H](OC/C=C\C(C)C)c1ccc(C#N)cc1:

| conformer | shape | ΔE (kJ/mol) |
| --- | --- | --- |
| 1 | C1-C2-C3-O4 -124°; C2-C3-O4-C5 76°; C3-O4-C5-C6 76°; O4-C5-C6-C7 -116°; C6-C7-C8-C9 -114° | 0.0 |
| 2 | C1-C2-C3-O4 -125°; C2-C3-O4-C5 168°; C3-O4-C5-C6 -70°; O4-C5-C6-C7 113°; C6-C7-C8-C9 110° | 0.1 |
| 3 | C1-C2-C3-O4 -127°; C2-C3-O4-C5 168°; C3-O4-C5-C6 163°; O4-C5-C6-C7 -113°; C6-C7-C8-C9 123° | 4.6 |
| 4 | C1-C2-C3-O4 1°; C2-C3-O4-C5 168°; C3-O4-C5-C6 176°; O4-C5-C6-C7 101°; C6-C7-C8-C9 119° | 6.9 |
| 5 | C1-C2-C3-O4 -124°; C2-C3-O4-C5 168°; C3-O4-C5-C6 175°; O4-C5-C6-C7 127°; C6-C7-C8-C9 109° | 8.5 |

C=C[C@H](OC/C=C/C(C)C)c1ccc(F)cc1:

| conformer | shape | ΔE (kJ/mol) |
| --- | --- | --- |
| 1 | C1-C2-C3-O4 0°; C2-C3-O4-C5 176°; C3-O4-C5-C6 -63°; O4-C5-C6-C7 121°; C6-C7-C8-C9 120° | 0.0 |
| 2 | C1-C2-C3-O4 0°; C2-C3-O4-C5 175°; C3-O4-C5-C6 -65°; O4-C5-C6-C7 121°; C6-C7-C8-C9 -3° | 0.0 |
| 3 | C1-C2-C3-O4 1°; C2-C3-O4-C5 174°; C3-O4-C5-C6 -65°; O4-C5-C6-C7 120°; C6-C7-C8-C9 1° | 1.2 |
| 4 | C1-C2-C3-O4 1°; C2-C3-O4-C5 171°; C3-O4-C5-C6 -177°; O4-C5-C6-C7 -122°; C6-C7-C8-C9 -119° | 3.5 |
| 5 | C1-C2-C3-O4 1°; C2-C3-O4-C5 170°; C3-O4-C5-C6 -179°; O4-C5-C6-C7 -122°; C6-C7-C8-C9 -124° | 4.6 |

C=C[C@H](OC/C=C\C(C)C)c1ccc(F)cc1:

| conformer | shape | ΔE (kJ/mol) |
| --- | --- | --- |
| 1 | C1-C2-C3-O4 -124°; C2-C3-O4-C5 171°; C3-O4-C5-C6 -68°; O4-C5-C6-C7 117°; C6-C7-C8-C9 107° | 0.0 |
| 2 | C1-C2-C3-O4 -124°; C2-C3-O4-C5 73°; C3-O4-C5-C6 73°; O4-C5-C6-C7 -121°; C6-C7-C8-C9 -109° | 1.0 |
| 3 | C1-C2-C3-O4 -125°; C2-C3-O4-C5 74°; C3-O4-C5-C6 75°; O4-C5-C6-C7 -117°; C6-C7-C8-C9 125° | 1.1 |
| 4 | C1-C2-C3-O4 132°; C2-C3-O4-C5 165°; C3-O4-C5-C6 169°; O4-C5-C6-C7 -105°; C6-C7-C8-C9 119° | 3.0 |
| 5 | C1-C2-C3-O4 0°; C2-C3-O4-C5 174°; C3-O4-C5-C6 -62°; O4-C5-C6-C7 -60°; C6-C7-C8-C9 -131° | 3.1 |

C=C[C@H](OC/C=C/C(C)C)c1ccco1:

| conformer | shape | ΔE (kJ/mol) |
| --- | --- | --- |
| 1 | C1-C2-C3-O4 138°; C2-C3-O4-C5 176°; C3-O4-C5-C6 -63°; O4-C5-C6-C7 120°; C6-C7-C8-C9 -2° | 0.0 |
| 2 | C1-C2-C3-O4 -123°; C2-C3-O4-C5 178°; C3-O4-C5-C6 -66°; O4-C5-C6-C7 122°; C6-C7-C8-C9 2° | 0.2 |
| 3 | C1-C2-C3-O4 -5°; C2-C3-O4-C5 162°; C3-O4-C5-C6 -80°; O4-C5-C6-C7 -7°; C6-C7-C8-C9 0° | 3.6 |
| 4 | C1-C2-C3-O4 -118°; C2-C3-O4-C5 80°; C3-O4-C5-C6 80°; O4-C5-C6-C7 9°; C6-C7-C8-C9 -1° | 3.9 |
| 5 | C1-C2-C3-O4 -2°; C2-C3-O4-C5 168°; C3-O4-C5-C6 176°; O4-C5-C6-C7 -5°; C6-C7-C8-C9 0° | 5.0 |